**Reaction enthalpies from bond strengths, calculated (isolated molecules, 298.15 K, bond dissociation enthalpies in kJ/mol, machine-learned potential, ±1.8 kJ/mol)**

CC=C(C)Br + C (methane) → CBr (bromomethane) + CC=CC
Broken: Br-C in CC=C(C)Br 335.4, C-H in C (methane) 438.0
Formed: Br-C in CBr (bromomethane) 293.5, C-H in CC=CC 453.3
ΔH = 773.4 - 746.8 = 26.6 kJ/mol